**Geometry and vibrations, computed (gas phase, Å, at the energy minimum)**

C#CC[C@@](O)(OC)C1CC1, C8H12O2

Frequencies (harmonic, cm-1): 70, 100, 105, 128, 189, 214, 250, 269, 334, 374, 383, 422, 435, 479, 568, 635, 659, 669, 766, 802, 835, 883, 905, 945, 983, 1035, 1058, 1064, 1088, 1098, 1142, 1157, 1186, 1208, 1221, 1230, 1237, 1275, 1310, 1369, 1459, 1465, 1470, 1475, 1502, 1516, 1522, 2174, 3034, 3069, 3104, 3121, 3147, 3151, 3155, 3171, 3241, 3254, 3464, 3769
Zero-point energy: 5.043 eV
Entropy at 298.15 K (vibrations below 60 cm^-1 counted as 60): 423.3 J/(mol K)
Rotational constants (GHz): 2.121, 1.023, 0.823

22
C#CC[C@@](O)(OC)C1CC1 C8H12O2
H 2.5246 0.8437 -3.9140
H -2.4230 -0.2587 0.6348
C -1.8161 0.0199 1.4813
O 0.7937 -1.2927 -0.2657
H -2.1047 -0.4103 2.4281
C -1.2398 1.4063 1.4755
H -1.1399 1.9245 2.4166
H -0.4527 -2.4252 0.9563
H -1.4712 2.0236 0.6211
C 1.9053 0.9093 -1.7344
H 1.1182 1.9569 -0.1028
C 2.2177 0.8748 -2.8984
H 0.3254 -0.0553 2.0305
C 1.4369 0.9456 -0.3525
C 0.2488 -0.0007 -0.1347
C -0.1303 -2.3526 -0.0830
O -0.7532 0.2310 -1.0879
H -1.0046 -2.2263 -0.7210
H 2.2380 0.6586 0.3270
H -0.3177 0.2667 -1.9473
C -0.3499 0.2219 1.2323
H 0.3945 -3.2611 -0.3617

FC(F)[C@@H]1CN[C@@H](CS[C@@H]2C[C@@H]3CCOC[C@@H]3N2)OC1, C13H22F2N2O2S

Frequencies (harmonic, cm-1): 21, 24, 40, 56, 74, 82, 88, 115, 156, 179, 200, 232, 246, 262, 275, 309, 326, 357, 372, 389, 425, 457, 484, 494, 514, 533, 573, 597, 623, 652, 708, 742, 746, 777, 808, 821, 840, 850, 888, 899, 912, 924, 928, 952, 959, 979, 995, 1001, 1031, 1043, 1069, 1075, 1078, 1100, 1106, 1124, 1141, 1145, 1153, 1158, 1162, 1177, 1200, 1209, 1220, 1236, 1255, 1272, 1274, 1278, 1300, 1306, 1310, 1327, 1330, 1336, 1350, 1355, 1364, 1367, 1378, 1380, 1388, 1393, 1399, 1402, 1423, 1428, 1437, 1455, 1483, 1493, 1495, 1498, 1514, 1515, 1516, 1529, 2982, 3006, 3010, 3014, 3036, 3039, 3040, 3043, 3051, 3061, 3075, 3079, 3079, 3085, 3094, 3095, 3104, 3108, 3125, 3141, 3458, 3486
Zero-point energy: 9.799 eV
Entropy at 298.15 K (vibrations below 60 cm^-1 counted as 60): 588.9 J/(mol K)
Rotational constants (GHz): 0.732, 0.121, 0.113

42
FC(F)[C@@H]1CN[C@@H](CS[C@@H]2C[C@@H]3CCOC[C@@H]3N2)OC1 C13H22F2N2O2S
H 0.8526 2.0761 -1.8689
H -3.7634 -1.4765 1.3244
C 1.3030 0.3363 -2.8004
C -2.6395 -0.2433 3.5164
O -1.9786 -0.5822 0.7942
H -1.9148 2.7283 0.8529
H -2.3045 -0.1666 4.5511
H 2.3948 -0.4997 0.2801
C 2.3741 -0.3796 -1.9155
H 4.8765 1.3669 -3.5064
H -3.7195 -0.0791 3.5085
H 0.6822 -0.3985 -3.3171
C -2.3396 -1.6281 2.9382
H 2.1530 -1.4476 -1.8862
H 1.2500 1.9295 -4.2492
H -2.8425 -2.7276 4.7534
H 2.7366 1.1126 -0.3728
H 4.5303 -0.5922 -1.8130
H -3.3925 0.8397 1.2183
H -1.0030 0.7860 2.8469
H 2.4127 0.6533 -4.6319
C -3.0709 -2.7088 3.6875
N -2.0121 0.8154 2.7379
C 3.7740 -0.1856 -2.4863
H 3.8525 -0.7514 -3.4164
C -2.6842 -1.6195 1.4521
H -1.7905 1.6267 -0.5310
C -1.5772 1.7458 0.5293
H -2.3980 -2.5510 0.9709
C 1.9733 1.2393 -3.8179
F -2.7650 -3.9335 3.1765
H 4.4432 1.7772 -1.8461
H 0.0484 -0.3214 -0.4550
S 0.2216 1.7263 0.7367
C -2.3100 0.6951 1.3383
O 2.9522 2.0354 -3.1762
H -1.2714 -1.8344 3.0441
C 0.6693 0.5680 -0.5636
C 4.0889 1.2858 -2.7513
F -4.4198 -2.5573 3.5609
N 0.4587 1.1384 -1.8974
C 2.1493 0.2018 -0.5163

C#CC[C@@H]1CC[C@H](C(=C)C)C1, C11H16

Frequencies (harmonic, cm-1): 16, 60, 69, 119, 155, 173, 193, 284, 303, 336, 339, 394, 481, 504, 546, 576, 638, 642, 654, 724, 787, 840, 864, 893, 912, 915, 926, 981, 991, 1003, 1017, 1028, 1066, 1095, 1110, 1122, 1207, 1209, 1244, 1253, 1283, 1291, 1298, 1314, 1337, 1347, 1365, 1398, 1405, 1419, 1450, 1480, 1489, 1493, 1496, 1503, 1518, 1701, 2172, 2984, 3026, 3027, 3037, 3042, 3045, 3058, 3078, 3087, 3093, 3096, 3112, 3125, 3148, 3236, 3464
Zero-point energy: 6.514 eV
Entropy at 298.15 K (vibrations below 60 cm^-1 counted as 60): 448.8 J/(mol K)
Rotational constants (GHz): 2.060, 0.618, 0.560

27
C#CC[C@@H]1CC[C@H](C(=C)C)C1 C11H16
C 1.1088 0.4913 -1.8544
H 1.5353 -1.3854 4.1671
C -1.3065 0.3344 1.0725
H 0.8317 0.5303 0.9311
H -1.2957 1.4717 2.9070
H -0.0238 2.0003 0.4417
C -0.0546 0.9107 0.4162
H 2.3129 1.5156 -0.4473
H 0.8447 -1.1632 -3.2002
C 2.2249 1.0939 -1.4379
H -1.0087 -1.8076 1.2643
C 0.7203 -0.8714 3.7221
C -0.1143 0.3404 -0.9954
C -0.5179 -1.1282 -0.7468
H -2.1693 0.9013 0.7126
H -0.9456 0.8288 -1.5205
C -1.3247 0.4242 2.6006
C 0.9980 -0.0835 -3.2371
H -1.0322 -1.5667 -1.6003
H 3.0833 1.1796 -2.0903
C -0.2093 -0.2822 3.2297
H -2.4246 -1.3830 0.3178
H 1.8934 0.1154 -3.8221
H 0.3869 -1.7138 -0.5739
H -2.2607 0.0101 2.9808
C -1.3921 -1.1044 0.5251
H 0.1401 0.3415 -3.7622

CN(C)c1nscc1CSc1n[nH]nc1F, C8H10FN5S2

Frequencies (harmonic, cm-1): 17, 34, 52, 68, 98, 114, 152, 179, 216, 228, 250, 262, 291, 320, 369, 393, 409, 453, 496, 506, 528, 547, 577, 601, 699, 710, 723, 734, 771, 785, 814, 854, 874, 909, 969, 978, 1077, 1122, 1141, 1147, 1159, 1185, 1197, 1201, 1241, 1257, 1274, 1321, 1328, 1406, 1442, 1444, 1448, 1471, 1485, 1491, 1504, 1506, 1525, 1532, 1574, 1586, 2987, 3008, 3078, 3091, 3097, 3140, 3148, 3150, 3236, 3681
Zero-point energy: 5.186 eV
Entropy at 298.15 K (vibrations below 60 cm^-1 counted as 60): 522.2 J/(mol K)
Rotational constants (GHz): 0.575, 0.414, 0.369

26
CN(C)c1nscc1CSc1n[nH]nc1F C8H10FN5S2
C 0.0011 -0.9663 2.0009
C 1.3092 1.3215 1.3813
S 1.0178 0.3417 2.7888
H 0.8902 -0.5962 -2.8442
H 0.0748 0.8698 -2.2799
H -0.3575 -1.5669 2.8356
F 2.9952 0.0995 0.1175
H 0.6595 -1.5753 1.3895
S -3.0738 0.9902 0.4444
N 0.6619 2.4680 1.1334
N 1.1606 2.8619 -0.0197
C -0.1229 -2.2544 -1.1067
N -0.0909 -0.7965 -1.0320
N 2.0806 2.0809 -0.5819
H -0.2480 -2.6867 -0.1176
C -2.2041 0.2618 1.7052
C 2.1767 1.1090 0.2991
C -1.1157 -0.3915 1.1963
H -0.9483 -2.6036 -1.7388
H -2.4685 0.3918 2.7426
H -0.8794 -0.4490 -2.9770
H 0.8607 3.7125 -0.4595
H 0.8161 -2.6098 -1.5271
C -1.1038 -0.2550 -0.2311
N -2.0854 0.4529 -0.7571
C -0.0061 -0.2103 -2.3619

CCc1nccc(CCl)c1O/C=N\O, C9H11ClN2O2

Frequencies (harmonic, cm-1): 27, 41, 53, 64, 76, 114, 132, 200, 217, 239, 275, 302, 339, 401, 417, 486, 500, 550, 573, 578, 620, 666, 744, 788, 796, 817, 855, 867, 901, 914, 950, 954, 984, 1022, 1066, 1093, 1132, 1152, 1171, 1236, 1260, 1277, 1293, 1314, 1324, 1348, 1365, 1399, 1411, 1463, 1491, 1493, 1507, 1508, 1517, 1617, 1645, 1731, 3043, 3061, 3107, 3111, 3125, 3132, 3175, 3178, 3198, 3214, 3846
Zero-point energy: 5.298 eV
Entropy at 298.15 K (vibrations below 60 cm^-1 counted as 60): 502.6 J/(mol K)
Rotational constants (GHz): 0.637, 0.610, 0.342

25
CCc1nccc(CCl)c1O/C=N\O C9H11ClN2O2
H 0.2749 2.6545 -2.6661
C -2.0862 -0.4354 -0.1482
C 1.8643 0.6654 -1.9119
H 2.2636 1.2118 -2.7551
H -4.2350 0.4439 1.6786
O -1.1087 0.4481 0.1737
H -0.5196 -1.8519 1.3578
H 0.0741 0.2013 2.6590
C 0.5217 -1.5425 1.4514
C 0.9588 -0.7861 0.2314
H -0.9004 2.4724 -1.3394
H 1.7299 -0.3963 2.8316
C -0.3015 1.9494 -2.0769
H 1.1355 -2.4388 1.5118
N 2.1894 -1.0221 -0.2365
C 2.6205 -0.3108 -1.2804
N -3.2325 -0.4392 0.3956
Cl -1.4586 1.1629 -3.2009
H 0.3922 -1.2600 3.5950
H 3.6216 -0.5346 -1.6243
C 0.6894 -0.6956 2.7130
H -1.8788 -1.1622 -0.9205
C 0.1398 0.1768 -0.3615
O -3.3353 0.5641 1.3677
C 0.5807 0.9250 -1.4448

c1cc2c(c(CNc3ccc4nncnc4c3)c1)CCNCCC2, C19H21N5

Frequencies (harmonic, cm-1): 16, 28, 36, 76, 86, 97, 121, 137, 158, 182, 216, 229, 266, 285, 296, 323, 351, 364, 396, 410, 425, 452, 469, 472, 478, 487, 506, 521, 560, 570, 581, 600, 617, 637, 652, 686, 698, 753, 769, 778, 796, 800, 815, 829, 839, 850, 867, 879, 919, 929, 947, 970, 978, 981, 986, 988, 991, 1002, 1034, 1055, 1065, 1074, 1100, 1113, 1123, 1135, 1161, 1164, 1185, 1189, 1201, 1217, 1237, 1241, 1258, 1272, 1278, 1296, 1305, 1310, 1319, 1326, 1339, 1355, 1367, 1386, 1386, 1396, 1400, 1405, 1472, 1480, 1483, 1484, 1488, 1498, 1501, 1506, 1509, 1513, 1518, 1535, 1542, 1563, 1610, 1634, 1645, 1669, 3005, 3016, 3025, 3028, 3048, 3055, 3060, 3061, 3076, 3079, 3093, 3105, 3167, 3173, 3174, 3200, 3201, 3210, 3217, 3545, 3613
Zero-point energy: 10.268 eV
Entropy at 298.15 K (vibrations below 60 cm^-1 counted as 60): 594.8 J/(mol K)
Rotational constants (GHz): 0.598, 0.096, 0.090

45
c1cc2c(c(CNc3ccc4nncnc4c3)c1)CCNCCC2 C19H21N5
N -0.2116 -2.5301 3.1297
H 1.0337 -0.8564 0.3884
H -3.7968 -3.2274 -0.6073
H -2.0503 -4.6688 0.1530
H -4.4776 -1.0393 -1.5379
H 0.2071 0.3735 -2.1791
H -2.9389 0.8953 -1.3514
H -1.0929 1.8973 -0.4006
C -3.5126 -1.1539 -1.0654
H 0.7974 -2.5722 0.5431
N 4.3068 5.8901 -1.7163
C 1.3566 1.9446 -1.6203
H 1.9244 1.0928 -3.5318
C 2.4918 3.9853 -1.0258
H 0.3005 -3.3921 3.0067
N 2.7080 5.0035 -0.1608
H 3.8080 6.7184 0.0961
C -1.5780 -3.8662 0.7209
H -1.7559 -4.8523 2.6245
H -0.5070 -4.0630 0.7084
C -0.4940 0.9847 -0.3105
C 2.9951 2.8871 -3.1555
C -1.3995 -0.2169 -0.3627
H 3.5551 2.8794 -4.0795
C -1.6509 -2.7456 3.0403
C -1.8846 -2.5461 0.0707
C 1.5553 2.9761 -0.7241
C 0.3600 -1.4607 2.3338
C -2.0894 -3.9175 2.1656
C -0.9964 -1.4620 0.1519
C 3.2143 3.9529 -2.2414
H -2.1054 -1.8232 2.6751
C -3.1259 -2.3795 -0.5450
H 1.3962 -1.3387 2.6542
C 2.0971 1.9144 -2.8483
H -3.1822 -3.9437 2.1609
N 4.1079 4.9109 -2.5614
H -0.1604 -0.5381 2.6026
H -2.0505 -2.9134 4.0436
H 0.0289 1.0389 0.6464
C 0.3584 -1.6071 0.8001
N 0.4896 0.9115 -1.3772
C -2.6475 -0.0725 -0.9636
C 3.5981 5.8851 -0.5598
H 1.0182 3.0450 0.2095